Isomers (computed, isolated molecules, 298.15 K):

**C12H12ClF3N2O5 (±4 kJ/mol)**

isomer: relative enthalpy (kJ/mol)
- CCOCc1c(Cl)nc(C(C)=O)c(OC(F)(F)F)c1O/C=N\O: 290
- CCOCc1c(Cl)c(C(=O)COC(F)(F)F)nc(O)c1C(N)=O: 0

**C3H4BNO4 (±1.7 kJ/mol)**

- O=[N+]([O-])C=C=CB(O)O: 386
- C#CN(B(O)O)C(=O)O: 0
- OB(O)c1cc(O)no1: 96

**C8H12O2 (±1.9 kJ/mol)**

- COCC=C=CCC(C)=O: 53
- CC(=O)CC=C=CCCO: 0